**Conformers, calculated (gas phase, atoms numbered as in the SMILES, hydrogens last, ±0.1 kcal/mol)**

C=C(C)c1cccc(CCCl)c1

conformer: shape | energy above the lowest (kcal/mol)
- 1: C1-C2-C4-C5 -152°; C7-C8-C9-C10 -87°; C8-C9-C10-Cl11 180° | 0.00
- 2: C1-C2-C4-C5 -152°; C7-C8-C9-C10 87°; C8-C9-C10-Cl11 -180° | 0.03
- 3: C1-C2-C4-C5 -28°; C7-C8-C9-C10 -83°; C8-C9-C10-Cl11 -67° | 0.42
- 4: C1-C2-C4-C5 -151°; C7-C8-C9-C10 -98°; C8-C9-C10-Cl11 66° | 0.55
- 5: C1-C2-C4-C5 29°; C7-C8-C9-C10 -98°; C8-C9-C10-Cl11 67° | 0.62

O=C(CCO)CC(=O)[C@H]1CO1

- 1: O1-C2-C3-C4 6°; C2-C3-C4-O5 -63°; C3-C4-O5-H16 66°; O1-C2-C6-C7 -98°; C2-C6-C7-O8 -17°; hydrogen bond O5-H···O1 2.16 Å | 0.00
- 2: O1-C2-C3-C4 -2°; C2-C3-C4-O5 -62°; C3-C4-O5-H16 70°; O1-C2-C6-C7 -29°; C2-C6-C7-O8 116°; hydrogen bond O5-H···O1 2.22 Å | 0.01
- 3: O1-C2-C3-C4 -7°; C2-C3-C4-O5 65°; C3-C4-O5-H16 -65°; O1-C2-C6-C7 -23°; C2-C6-C7-O8 113°; hydrogen bond O5-H···O1 2.18 Å | 0.17
- 4: O1-C2-C3-C4 -6°; C2-C3-C4-O5 65°; C3-C4-O5-H16 -65°; O1-C2-C6-C7 -98°; C2-C6-C7-O8 -18°; hydrogen bond O5-H···O1 2.18 Å | 0.71

O=[N+]([O-])CCc1ccc([N+](=O)[O-])cc1

- 1: O1-N2-C4-C5 -129°; N2-C4-C5-C6 63°; C4-C5-C6-C7 -94°; C8-C9-N10-O11 0° | 0.00
- 2: O1-N2-C4-C5 -89°; N2-C4-C5-C6 180°; C4-C5-C6-C7 -90°; C8-C9-N10-O11 -180° | 0.71